Deprotonation enthalpy by substituent (calculated, isolated molecules, 298.15 K, ±0.5 kcal/mol)

substituent: molecule, product, deprotonation enthalpy (kcal/mol)
H: N#Cc1cc2ccccc2[nH]1, N#Cc1cc2ccccc2[n-]1, 333.5
isopropyl: CC(C)c1cccc2cc(C#N)[nH]c12, CC(C)c1cccc2cc(C#N)[n-]c12, 331.5
aminomethyl: N#Cc1cc2cccc(CN)c2[nH]1, N#Cc1cc2cccc(CN)c2[n-]1, 332.6
formyl: N#Cc1cc2cccc(C=O)c2[nH]1, N#Cc1cc2cccc(C=O)c2[n-]1, 330.1
hydroxy: N#Cc1cc2cccc(O)c2[nH]1, N#Cc1cc2cccc(O)c2[n-]1, 327.3
acetyl: CC(=O)c1cccc2cc(C#N)[nH]c12, CC(=O)c1cccc2cc(C#N)[n-]c12, 331.2
acetamido: CC(=O)Nc1cccc2cc(C#N)[nH]c12, CC(=O)Nc1cccc2cc(C#N)[n-]c12, 326.9
acetoxy: CC(=O)Oc1cccc2cc(C#N)[nH]c12, CC(=O)Oc1cccc2cc(C#N)[n-]c12, 327.2
cyano: N#Cc1cc2cccc(C#N)c2[nH]1, N#Cc1cc2cccc(C#N)c2[n-]1, 324.1
methoxycarbonyl: COC(=O)c1cccc2cc(C#N)[nH]c12, COC(=O)c1cccc2cc(C#N)[n-]c12, 336.3
amino: N#Cc1cc2cccc(N)c2[nH]1, N#Cc1cc2cccc(N)c2[n-]1, 330.9
tert-butyl: CC(C)(C)c1cccc2cc(C#N)[nH]c12, CC(C)(C)c1cccc2cc(C#N)[n-]c12, 330.9